Bond lengths and angles (computed, isolated molecules, atoms numbered as in the SMILES, hydrogens last)

**C=C[C@@H](OC(=O)CS)B(O)O**

bond    length (Å)
C1=C2   1.331
C2-C3   1.493
C3-O4   1.458
O4-C5   1.336
C5=O6   1.205
C5-C7   1.503
C7-S8   1.818
C3-B9   1.596
B9-O10  1.355
B9-O11  1.358

angle       value (degrees)
C1-C2-C3    123.6
C2-C3-O4    106.1
C2-C3-B9    111.6
O4-C3-B9    109.9
C3-O4-C5    114.8
O4-C5-O6    124.5
O4-C5-C7    111.1
O6-C5-C7    124.3
C5-C7-S8    108.1
C3-B9-O10   116.8
C3-B9-O11   123.2
O10-B9-O11  119.9

**C=C[C@@H](OC(=O)CS)C1CCC1**

bond     length (Å)
C1=C2    1.331
C2-C3    1.492
C3-O4    1.453
O4-C5    1.342
C5=O6    1.203
C5-C7    1.506
C7-S8    1.815
C3-C9    1.511
C9-C10   1.547
C10-C11  1.544
C11-C12  1.545
C12-C9   1.544

angle        value (degrees)
C1-C2-C3     123.1
C2-C3-O4     106.9
C2-C3-C9     112.4
O4-C3-C9     108.2
C3-O4-C5     117.0
O4-C5-O6     125.2
O4-C5-C7     110.2
O6-C5-C7     124.6
C5-C7-S8     111.1
C3-C9-C10    119.1
C3-C9-C12    117.7
C10-C9-C12   88.2
C9-C10-C11   87.9
C10-C11-C12  88.3

**C=C[C@@H](OC(=O)CS)[S@](C)=O**

bond    length (Å)
C1=C2   1.331
C2-C3   1.486
C3-O4   1.408
O4-C5   1.364
C5=O6   1.197
C5-C7   1.503
C7-S8   1.816
C3-S9   1.855
S9-C10  1.793
S9=O11  1.486

angle       value (degrees)
C1-C2-C3    124.4
C2-C3-O4    112.3
C2-C3-S9    111.9
O4-C3-S9    106.7
C3-O4-C5    115.7
O4-C5-O6    123.9
O4-C5-C7    111.4
O6-C5-C7    124.7
C5-C7-S8    113.1
C3-S9-C10   97.2
C3-S9-O11   104.6
C10-S9-O11  106.1

**C=C[C@@H](OC(=O)CSC)S(C)(=O)=O**

bond     length (Å)
C1=C2    1.331
C2-C3    1.491
C3-O4    1.412
O4-C5    1.364
C5=O6    1.198
C5-C7    1.501
C7-S8    1.807
S8-C9    1.803
C3-S10   1.816
S10-C11  1.762
S10=O12  1.433
S10=O13  1.434

angle        value (degrees)
C1-C2-C3     123.9
C2-C3-O4     111.4
C2-C3-S10    111.3
O4-C3-S10    107.1
C3-O4-C5     116.7
O4-C5-O6     124.0
O4-C5-C7     110.3
O6-C5-C7     125.7
C5-C7-S8     111.1
C7-S8-C9     99.4
C3-S10-C11   103.4
C3-S10-O12   106.7
C3-S10-O13   107.3
C11-S10-O12  109.7

**C=C[C@@H](OC(=O)CSC)SC**

bond     length (Å)
C1=C2    1.331
C2-C3    1.491
C3-O4    1.428
O4-C5    1.349
C5=O6    1.203
C5-C7    1.501
C7-S8    1.809
S8-C9    1.802
C3-S10   1.814
S10-C11  1.802

angle       value (degrees)
C1-C2-C3    125.3
C2-C3-O4    109.1
C2-C3-S10   112.1
O4-C3-S10   110.6
C3-O4-C5    115.5
O4-C5-O6    124.3
O4-C5-C7    111.1
O6-C5-C7    124.5
C5-C7-S8    109.7
C7-S8-C9    99.6
C3-S10-C11  99.6

**C=C[C@@H](OC(=O)C[N+](=O)[O-])C(=O)O**

bond     length (Å)
C1=C2    1.329
C2-C3    1.499
C3-O4    1.419
O4-C5    1.337
C5=O6    1.198
C5-C7    1.511
C7-N8    1.490
N8=O9    1.221
N8-O10   1.219
C3-C11   1.523
C11=O12  1.197
C11-O13  1.342

angle       value (degrees)
C1-C2-C3    124.3
C2-C3-O4    109.3
C2-C3-C11   110.6
O4-C3-C11   108.8
C3-O4-C5    115.0
O4-C5-O6    125.5
O4-C5-C7    111.0
O6-C5-C7    123.4
C5-C7-N8    110.9
C7-N8-O9    116.1
C7-N8-O10   117.9
O9-N8-O10   126.0
C3-C11-O12  125.3
C3-C11-O13  110.1